# Electron affinities of radicals, computed (gas phase, 298.15 K, ±2 kJ/mol)

radical: anion; electron affinity (kJ/mol)
[NH]C(=O)C1CCCCN1: [NH-]C(=O)C1CCCCN1; 292
NC(=O)C1CCCC[N]1: NC(=O)C1CCCC[N-]1; 134
[NH]C1CCCC(C=O)N1: [NH-]C1CCCC(C=O)N1; 138
NC1CCCC(C=O)[N]1: NC1CCCC(C=O)[N-]1; 147
[NH]C1CCCC(F)N1: [NH-]C1CCCC(F)N1; 113
[NH]C1CCCC(N)N1: [NH-]C1CCCC(N)N1; 111
NC1CCCC(N)[N]1: NC1CCCC(N)[N-]1; 117